Calculated enthalpies of isomers (isolated molecules, 298.15 K)

**C10H10N2O3 (±0.011 eV)**

{"isomer": "NC(=O)CC(=O)/C=C(\\O)c1ccncc1", "delta_h_relative_to_the_lowest_isomer_listed_ev": 0.000}
{"isomer": "NC(=O)CC(=O)/C=C(/O)c1ccncc1", "delta_h_relative_to_the_lowest_isomer_listed_ev": 0.551}

**C13H18N2O4S (±0.04 eV)**

{"isomer": "NS(=O)(=O)[C@@]1(CC(=O)c2ccccc2)C[C@H](O)CCN1", "delta_h_relative_to_the_lowest_isomer_listed_ev": 0.000}
{"isomer": "COC(=O)[C@@]1(O)CCc2nn([C@H](O)C3CC3)c(CS)c21", "delta_h_relative_to_the_lowest_isomer_listed_ev": 1.355}
{"isomer": "CS(=O)(=O)[C@@H]1C[C@H](/C=N/O)CN[C@@H]1Oc1ccccc1", "delta_h_relative_to_the_lowest_isomer_listed_ev": 2.011}
{"isomer": "O=C[C@@H]1C[C@@H](S(=O)(=O)c2ccno2)C[C@H]2CCNC[C@@H]21", "delta_h_relative_to_the_lowest_isomer_listed_ev": 2.257}
{"isomer": "C=C[C@@H]1SC(OC)(OC)N[C@H]1C(=O)Cc1oncc1C", "delta_h_relative_to_the_lowest_isomer_listed_ev": 2.791}